# Reaction thermochemistry (computed, gas phase, 298.15 K, ±0.03 eV)

reaction,type,reaction enthalpy (eV),Gibbs energy of reaction (eV),log10 K
C#CCNCC1CC1 + [H][H] → C=CCNCC1CC1,hydrogenation of the C#C bond to C=C,-1.765,-1.387,23.4
CC(C)CC(=S)c1ccc(N)cc1 + C → CC + CCCC(=S)c1ccc(N)cc1,exchange of groups with methane,0.197,0.140,-2.4
CCCCc1cccc(N(C)C)c1 + ClCl → CCCCc1ccc(Cl)c(N(C)C)c1 + Cl,chlorination of the aromatic ring,-1.201,-1.147,19.4
Cc1cccc(C(C)C)c1 + ClCl → Cc1cccc(C(C)(C)Cl)c1 + Cl,chlorination of a saturated carbon,-1.356,-1.304,22.0